**Bond dissociation enthalpies (calculated, gas phase, 298.15 K, ±0.6 kcal/mol)**

**O=C1OCC(F)C1B(O)O**

bond: radicals formed | bond dissociation enthalpy (kcal/mol)
B-O: O=C1OCC(F)C1[B]O + [OH] (hydroxyl radical) | 151.5
O-H: [O]B(O)C1C(=O)OCC1F + [H] (hydrogen atom) | 117.8
C-F: O=C1OC[CH]C1B(O)O + [F] (fluorine atom) | 112.2
C-B: O=C1[CH]C(F)CO1 + O[B]O | 106.4
C-H: O=C1OC[C](F)C1B(O)O + [H] (hydrogen atom) | 101.9
C-H: O=C1O[CH]C(F)C1B(O)O + [H] (hydrogen atom) | 98.0
C-H: O=C1OCC(F)[C]1B(O)O + [H] (hydrogen atom) | 93.8

**O=[N+]([O-])c1ccc(-c2cc(CF)n[nH]2)cc1**

C-C: O=[N+]([O-])c1cc[c]cc1 + FCc1c[c][nH]n1 | 125.6
C-H: O=[N+]([O-])c1ccc(-c2[c]c(CF)n[nH]2)cc1 + [H] (hydrogen atom) | 120.8
C-H: O=[N+]([O-])c1[c]cc(-c2cc(CF)n[nH]2)cc1 + [H] (hydrogen atom) | 115.8
C-H: O=[N+]([O-])c1c[c]c(-c2cc(CF)n[nH]2)cc1 + [H] (hydrogen atom) | 112.5
C-C: O=[N+]([O-])c1ccc(-c2c[c]n[nH]2)cc1 + [CH2]F | 109.4
C-F: [CH2]c1cc(-c2ccc([N+](=O)[O-])cc2)[nH]n1 + [F] (fluorine atom) | 100.9
N-H: O=[N+]([O-])c1ccc(C2=CC(CF)=N[N]2)cc1 + [H] (hydrogen atom) | 100.4
C-H: O=[N+]([O-])c1ccc(-c2cc([CH]F)n[nH]2)cc1 + [H] (hydrogen atom) | 90.7
C-N: O=[N+][O-] + FCc1cc(-c2cc[c]cc2)[nH]n1 | 73.2

**C#CN1CCC([N+](=O)[O-])C1**

C-H: [C]#CN1CCC([N+](=O)[O-])C1 + [H] (hydrogen atom) | 114.2
C-N: [C]#C + O=[N+]([O-])C1CC[N]C1 | 111.1
C-H: C#CN1C[CH]C([N+](=O)[O-])C1 + [H] (hydrogen atom) | 98.5
C-H: C#CN1CC[C]([N+](=O)[O-])C1 + [H] (hydrogen atom) | 93.6
C-H: C#CN1[CH]CC([N+](=O)[O-])C1 + [H] (hydrogen atom) | 92.8
C-H: C#CN1[CH]C([N+](=O)[O-])CC1 + [H] (hydrogen atom) | 88.3
C-N: C#CN1C[CH]CC1 + O=[N+][O-] | 59.0

**C#CCSC(=O)Cc1ccc(C)cc1**

C-H: [C]#CCSC(=O)Cc1ccc(C)cc1 + [H] (hydrogen atom) | 133.8
C-C: [C]#C + [CH2]SC(=O)Cc1ccc(C)cc1 | 116.7
C-H: C#CCSC(=O)Cc1[c]cc(C)cc1 + [H] (hydrogen atom) | 112.8
C-H: C#CCSC(=O)Cc1c[c]c(C)cc1 + [H] (hydrogen atom) | 112.5
C-C: C#CCSC(=O)Cc1cc[c]cc1 + [CH3] (methyl radical) | 103.5
C-C: C#CCSC([CH2])=O + Cc1cc[c]cc1 | 98.0
C-H: C#CCSC(=O)Cc1ccc([CH2])cc1 + [H] (hydrogen atom) | 89.4
C-H: C#C[CH]SC(=O)Cc1ccc(C)cc1 + [H] (hydrogen atom) | 84.4
C-H: C#CCSC(=O)[CH]c1ccc(C)cc1 + [H] (hydrogen atom) | 82.9
C-S: C#CC[S] + Cc1ccc(C[C]=O)cc1 | 76.3
C-C: C#CCS[C]=O + [CH2]c1ccc(C)cc1 | 70.6
C-S: C#C[CH2] + Cc1ccc(CC(=O)[S])cc1 | 62.6

**CC(=O)Nc1ccc(C(=O)O)nc1**

C-H: CC(=O)Nc1c[c]c(C(=O)O)nc1 + [H] (hydrogen atom) | 115.6
C-H: CC(=O)Nc1[c]cc(C(=O)O)nc1 + [H] (hydrogen atom) | 113.3
C-O: CC(=O)Nc1ccc([C]=O)nc1 + [OH] (hydroxyl radical) | 112.1
O-H: CC(=O)Nc1ccc(C([O])=O)nc1 + [H] (hydrogen atom) | 112.1
C-N: CC([NH])=O + O=C(O)c1cc[c]cn1 | 111.1
C-H: CC(=O)Nc1[c]nc(C(=O)O)cc1 + [H] (hydrogen atom) | 107.8
C-C: CC(=O)Nc1cc[c]nc1 + O=[C]O | 104.0
N-H: CC(=O)[N]c1ccc(C(=O)O)nc1 + [H] (hydrogen atom) | 98.4
C-H: [CH2]C(=O)Nc1ccc(C(=O)O)nc1 + [H] (hydrogen atom) | 98.1
C-C: [CH3] (methyl radical) + O=[C]Nc1ccc(C(=O)O)nc1 | 89.3
C-N: C[C]=O (acetyl radical) + [NH]c1ccc(C(=O)O)nc1 | 84.3

**COCC(=O)OCOC(C)=O**

C-H: COCC(=O)O[CH]OC(C)=O + [H] (hydrogen atom) | 100.9
C-H: [CH2]C(=O)OCOC(=O)COC + [H] (hydrogen atom) | 98.6
C-H: [CH2]OCC(=O)OCOC(C)=O + [H] (hydrogen atom) | 98.0
C-O: COCC(=O)OC[O] + C[C]=O (acetyl radical) | 96.4
C-O: COC[C]=O + CC(=O)OC[O] | 95.4
C-C: COCC(=O)OCO[C]=O + [CH3] (methyl radical) | 94.8
C-O: COCC([O])=O + [CH2]OC(C)=O | 90.9
C-O: [CH2]OC(=O)COC + CC([O])=O | 89.7
C-H: CO[CH]C(=O)OCOC(C)=O + [H] (hydrogen atom) | 88.2
C-C: [CH2]OC + CC(=O)OCO[C]=O | 87.8
C-O: [CH3] (methyl radical) + CC(=O)OCOC(=O)C[O] | 85.3
C-O: C[O] (methoxy radical) + [CH2]C(=O)OCOC(C)=O | 79.2

**CCC1CCC(OC(C)=O)C(C(C)C)C1**

C-H: [CH2]CC1CCC(OC(C)=O)C(C(C)C)C1 + [H] (hydrogen atom) | 101.2
C-H: [CH2]C(C)C1CC(CC)CCC1OC(C)=O + [H] (hydrogen atom) | 101.0
C-O: CCC1CCC([O])C(C(C)C)C1 + C[C]=O (acetyl radical) | 100.4
C-H: CCC1C[CH]C(OC(C)=O)C(C(C)C)C1 + [H] (hydrogen atom) | 100.3
C-H: CCC1[CH]CC(OC(C)=O)C(C(C)C)C1 + [H] (hydrogen atom) | 99.2
C-H: CCC1CC[C](OC(C)=O)C(C(C)C)C1 + [H] (hydrogen atom) | 99.2
C-H: C[CH]C1CCC(OC(C)=O)C(C(C)C)C1 + [H] (hydrogen atom) | 98.6
C-H: CCC1[CH]C(C(C)C)C(OC(C)=O)CC1 + [H] (hydrogen atom) | 98.5
C-H: [CH2]C(=O)OC1CCC(CC)CC1C(C)C + [H] (hydrogen atom) | 98.5
C-H: CCC1CCC(OC(C)=O)[C](C(C)C)C1 + [H] (hydrogen atom) | 98.2
C-H: CC[C]1CCC(OC(C)=O)C(C(C)C)C1 + [H] (hydrogen atom) | 97.7
C-H: CCC1CCC(OC(C)=O)C([C](C)C)C1 + [H] (hydrogen atom) | 95.8
C-C: CCC1CCC(O[C]=O)C(C(C)C)C1 + [CH3] (methyl radical) | 93.5
C-O: CCC1CC[CH]C(C(C)C)C1 + CC([O])=O | 90.8
C-C: [CH3] (methyl radical) + [CH2]C1CCC(OC(C)=O)C(C(C)C)C1 | 89.3
C-C: [CH2]C (ethyl radical) + CC(=O)OC1CC[CH]CC1C(C)C | 87.9
C-C: C[CH]C1CC(CC)CCC1OC(C)=O + [CH3] (methyl radical) | 87.4
C-C: CCC1C[CH]C(OC(C)=O)CC1 + C[CH]C (isopropyl radical) | 87.0

**CC(=O)Nc1ccc(OC(C)=O)nn1**

C-H: CC(=O)Nc1[c]cc(OC(C)=O)nn1 + [H] (hydrogen atom) | 113.4
C-H: CC(=O)Nc1c[c]c(OC(C)=O)nn1 + [H] (hydrogen atom) | 113.2
C-N: CC([NH])=O + CC(=O)Oc1cc[c]nn1 | 112.5
N-H: CC(=O)[N]c1ccc(OC(C)=O)nn1 + [H] (hydrogen atom) | 104.0
C-O: CC(=O)Nc1cc[c]nn1 + CC([O])=O | 99.2
C-H: [CH2]C(=O)Oc1ccc(NC(C)=O)nn1 + [H] (hydrogen atom) | 98.6
C-H: [CH2]C(=O)Nc1ccc(OC(C)=O)nn1 + [H] (hydrogen atom) | 98.1
C-C: CC(=O)Nc1ccc(O[C]=O)nn1 + [CH3] (methyl radical) | 93.4
C-C: [CH3] (methyl radical) + CC(=O)Oc1ccc(N[C]=O)nn1 | 89.6
C-N: C[C]=O (acetyl radical) + CC(=O)Oc1ccc([NH])nn1 | 88.2
C-O: CC(=O)Nc1ccc([O])nn1 + C[C]=O (acetyl radical) | 78.5